Computed bond dissociation enthalpies of Cc1ccc(CC(=O)ON=CO)cc1 (gas phase, 298.15 K, ±2 kJ/mol):

bond: radicals formed, bond dissociation enthalpy (kJ/mol)
- C-H: Cc1c[c]c(CC(=O)ON=CO)cc1 + [H], 473
- C-H: Cc1[c]cc(CC(=O)ON=CO)cc1 + [H], 470
- C-H: Cc1ccc(CC(=O)ON=[C]O)cc1 + [H], 470
- C-O: [CH]=NOC(=O)Cc1ccc(C)cc1 + [OH], 466
- C-C: [CH3] + O=C(Cc1cc[c]cc1)ON=CO, 433
- C-C: Cc1cc[c]cc1 + [CH2]C(=O)ON=CO, 412
- C-H: [CH2]c1ccc(CC(=O)ON=CO)cc1 + [H], 386
- O-H: Cc1ccc(CC(=O)ON=C[O])cc1 + [H], 382
- C-H: Cc1ccc([CH]C(=O)ON=CO)cc1 + [H], 363
- C-O: Cc1ccc(C[C]=O)cc1 + [O]N=CO, 341
- C-C: [CH2]c1ccc(C)cc1 + O=[C]ON=CO, 332
- N-O: Cc1ccc(CC([O])=O)cc1 + [N]=CO, 232